Conformers (calculated, isolated molecules, atoms numbered as in the SMILES, hydrogens last, from a machine-learned potential, ±0.004 eV)

O=C(O)[C@H]1CCO[C@@H](CCCn2ccnn2)C1

conformer,shape,ΔE (eV)
1,O1-C2-O3-H18 -1°; O1-C2-C4-C5 -9°; O7-C8-C9-C10 -59°; C8-C9-C10-C11 -178°; C9-C10-C11-N12 -58°; C2 on C4 equatorial; C9 on C8 equatorial,0.000
2,O1-C2-O3-H18 0°; O1-C2-C4-C5 -11°; O7-C8-C9-C10 178°; C8-C9-C10-C11 58°; C9-C10-C11-N12 54°; C2 on C4 equatorial; C9 on C8 equatorial,0.040
3,O1-C2-O3-H18 -1°; O1-C2-C4-C5 -6°; O7-C8-C9-C10 -53°; C8-C9-C10-C11 89°; C9-C10-C11-N12 67°; C2 on C4 equatorial; C9 on C8 equatorial,0.047
4,O1-C2-O3-H18 0°; O1-C2-C4-C5 -6°; O7-C8-C9-C10 -176°; C8-C9-C10-C11 172°; C9-C10-C11-N12 -180°; C2 on C4 equatorial; C9 on C8 equatorial,0.066
5,O1-C2-O3-H18 0°; O1-C2-C4-C5 125°; O7-C8-C9-C10 -61°; C8-C9-C10-C11 180°; C9-C10-C11-N12 -179°; C2 on C4 equatorial; C9 on C8 equatorial,0.076

O=C(O)[C@H]1CCc2ccccc2C1

conformer,shape,ΔE (eV)
1,O1-C2-O3-H14 1°; O1-C2-C4-C5 -102°,0.000
2,O1-C2-O3-H14 0°; O1-C2-C4-C5 -8°,0.007
3,O1-C2-O3-H14 0°; O1-C2-C4-C5 -126°,0.028
4,O1-C2-O3-H14 0°; O1-C2-C4-C5 15°,0.029

O=C(O)[C@H]1CN[C@]2(B(O)O)[C@@H](S)[C@@H]3CC[C@@H]3[C@H]2C1

conformer,shape,ΔE (eV)
1,O1-C2-O3-H19 1°; O1-C2-C4-C5 -106°; N6-C7-B8-O9 -25°; C7-B8-O9-H24 1°; C7-B8-O10-H25 177°; C2 on C4 equatorial; B8 on C7 axial; C11 on C7 equatorial; C16 on C17 equatorial; hydrogen bond O9-H···N6 2.18 Å,0.000
2,O1-C2-O3-H19 0°; O1-C2-C4-C5 -10°; N6-C7-B8-O9 -19°; C7-B8-O9-H24 -175°; C7-B8-O10-H25 174°; C2 on C4 equatorial; B8 on C7 axial; C11 on C7 equatorial; C16 on C17 equatorial,0.175
3,O1-C2-O3-H19 0°; O1-C2-C4-C5 -55°; N6-C7-B8-O9 -17°; C7-B8-O9-H24 -175°; C7-B8-O10-H25 175°; C2 on C4 equatorial; B8 on C7 axial; C11 on C7 equatorial; C16 on C17 equatorial,0.187
4,O1-C2-O3-H19 0°; O1-C2-C4-C5 -56°; N6-C7-B8-O9 -13°; C7-B8-O9-H24 -176°; C7-B8-O10-H25 178°; C2 on C4 equatorial; B8 on C7 axial; C11 on C7 equatorial; C16 on C17 equatorial,0.218
5,O1-C2-O3-H19 0°; O1-C2-C4-C5 134°; N6-C7-B8-O9 -49°; C7-B8-O9-H24 -10°; C7-B8-O10-H25 -2°; C2 on C4 equatorial; B8 on C7 axial; C11 on C7 equatorial; C16 on C17 equatorial,0.253

O=C(O)[C@H]1CN[C@H]2C[C@@H]2C1

conformer,shape,ΔE (eV)
1,O1-C2-O3-H11 1°; O1-C2-C4-C5 -92°,0.000
2,O1-C2-O3-H11 -1°; O1-C2-C4-C5 -13°,0.007
3,O1-C2-O3-H11 0°; O1-C2-C4-C5 118°,0.029
4,O1-C2-O3-H11 -1°; O1-C2-C4-C5 -16°,0.158
5,O1-C2-O3-H11 1°; O1-C2-C4-C5 -94°,0.173

O=C(O)[C@H]1CN[C@@H]2C[C@H]2C1

conformer,shape,ΔE (eV)
1,O1-C2-O3-H11 0°; O1-C2-C4-C5 -122°; C2 on C4 equatorial; C8 on C7 equatorial; C8 on C9 equatorial,0.000
2,O1-C2-O3-H11 0°; O1-C2-C4-C5 -5°,0.022
3,O1-C2-O3-H11 0°; O1-C2-C4-C5 92°; C2 on C4 equatorial; C8 on C7 equatorial; C8 on C9 equatorial,0.032
4,O1-C2-O3-H11 -1°; O1-C2-C4-C5 106°; C2 on C4 equatorial; C8 on C7 equatorial; C8 on C9 equatorial,0.136
5,O1-C2-O3-H11 -178°; O1-C2-C4-C5 -88°; C2 on C4 equatorial; C8 on C7 equatorial; C8 on C9 equatorial,0.215